**Isomers (calculated, isolated molecules, 298.15 K)**

C6H14O2 (±0.8 kJ/mol):

isomer	relative enthalpy (kJ/mol)
CC(C)[C@@H](O)[C@@H](C)O	0.0
CC(C)[C@@H](O)[C@H](C)O	0.1

C12H16N2O2 (±3 kJ/mol):

isomer	relative enthalpy (kJ/mol)
CC(=O)NCOC(=N)CCc1ccccc1	0.0
COC(=O)N1CCN(c2ccccc2)CC1	50.8
O=[N+]([O-])[C@@H]1CCC[C@H](Cc2ccccc2)N1	280.4
O=[N+]([O-])C1CCN(Cc2ccccc2)CC1	308.9
O=[N+]([O-])N1CCC(Cc2ccccc2)CC1	341.4

C9H12O4 (±1 kJ/mol):

isomer	relative enthalpy (kJ/mol)
C=C[C@@H](OC/C=C/C(C)=O)C(=O)O	0.0
C=C[C@@H](OC/C=C\C(C)=O)C(=O)O	1.7

C9H12O2S (±0.9 kJ/mol):

isomer	relative enthalpy (kJ/mol)
C=CC(C=C)S/C=C\OC(C)=O	0.0
C=CC(C=C)S/C=C/OC(C)=O	4.0

C16H20N2O3S (±4 kJ/mol):

isomer	relative enthalpy (kJ/mol)
CC(=O)Nc1cccc(S[C@@H]2C[C@@H]3CC[C@@H]3[C@@](C)(C=O)O2)n1	0.0
COC(=O)[C@@H]1CCCC[C@](C#Cc2cnsc2)(C(N)=O)CC1	49.6
CCc1ccc(S(=O)(=O)[C@@H]2CN[C@@H]3C[C@]23CN)c2ccoc12	97.2
CO[C@@H]1CC[C@@H](Oc2cccc3cncc(CN)c23)SOC1	116.2

C7H12O4 (±0.9 kJ/mol):

isomer	relative enthalpy (kJ/mol)
COC(=O)O[C@@H]1CC[C@@H](O)C1	0.0
COC(=O)O[C@@H]1CC[C@H](O)C1	1.2

C5H9F3NOP (±0.9 kJ/mol):

isomer	relative enthalpy (kJ/mol)
CP(C)C/N=C\OC(F)(F)F	0.0
CP(C)C/N=C/OC(F)(F)F	1.4

C7H13NO2 (±1.9 kJ/mol):

isomer	relative enthalpy (kJ/mol)
C[C@@H]1CCC[C@@H](C(=O)O)N1	0.0
CCCC(=N)OCC(C)=O	90.1
C=C(C)C/C(=N\CO)OC	181.2
C#CCC(CN)(OC)OC	320.7